Calculated positions (Å) and forces (eV/Å, ±0.009), a distorted molecule. Atoms in the order of the SMILES, hydrogens last

# C=C[C@@H](O/C=C\S)c1ccc(OC)cc1

Energy above the relaxed shape: 6.340 eV

atom x y z Fx Fy Fz
C1 2.356 -1.530 1.541 4.282 -2.758 3.280
C2 2.372 -2.002 0.347 -6.416 8.951 -2.076
C3 1.442 -1.132 -0.909 6.730 2.252 6.803
O4 0.774 -2.086 -1.434 -4.375 -2.207 -2.938
C5 0.029 -1.499 -2.427 -4.492 -4.852 -2.649
C6 -1.061 -2.241 -2.981 2.323 1.370 2.075
S7 -1.855 -3.645 -2.220 -0.576 0.439 -1.422
C8 0.764 0.008 -0.163 0.523 2.090 -2.616
C9 1.330 1.368 -0.303 -6.248 0.422 3.989
C10 0.554 2.539 0.319 -2.497 -13.455 -2.947
C11 -0.722 2.211 0.840 2.887 0.473 -0.421
O12 -1.273 3.218 1.425 -4.232 3.456 1.116
C13 -2.788 3.140 1.926 8.539 1.687 6.237
C14 -1.188 0.956 0.941 1.387 -3.573 -2.374
C15 -0.518 -0.172 0.332 1.159 3.189 1.104
H16 2.104 -0.593 1.969 -0.694 0.414 -0.010
H17 3.157 -2.230 2.105 -2.057 1.854 -0.075
H18 2.772 -2.743 -0.043 3.723 -6.951 -2.893
H19 2.230 -0.781 -1.583 -0.051 0.477 -0.038
H20 0.355 -0.689 -3.012 0.971 1.072 -0.103
H21 -1.539 -1.950 -3.921 0.182 0.083 0.580
H22 -1.153 -3.875 -1.146 0.880 0.253 0.626
H23 2.261 1.557 -0.641 2.865 0.346 -1.251
H24 1.021 3.318 0.398 4.323 8.825 0.800
H25 -2.835 4.128 2.446 -0.958 -0.593 -1.592
H26 -3.382 2.655 1.327 -3.418 -1.754 -3.467
H27 -2.464 2.523 2.830 -1.546 0.108 -0.977
H28 -2.119 0.771 1.323 -2.146 -0.297 1.079
H29 -0.856 -1.156 0.357 -1.071 -1.322 0.162